# Conformers, calculated (gas phase, atoms numbered as in the SMILES, hydrogens last, ±0.1 kcal/mol)

## CS(=O)(=O)[C@@H]1CCNC[C@@H]([C@@H](C=O)[C@@H]2Cc3cnnnc3C2)CS1

conformer: shape, ΔE (kcal/mol)
- 1: C1-S2-C5-C6 78°; C9-C10-C11-C12 82°; C10-C11-C12-O13 -14°; C10-C11-C14-C15 75°, 0.00
- 2: C1-S2-C5-C6 -171°; C9-C10-C11-C12 -55°; C10-C11-C12-O13 126°; C10-C11-C14-C15 88°, 0.00
- 3: C1-S2-C5-C6 -170°; C9-C10-C11-C12 66°; C10-C11-C12-O13 11°; C10-C11-C14-C15 32°, 0.15
- 4: C1-S2-C5-C6 -164°; C9-C10-C11-C12 54°; C10-C11-C12-O13 -109°; C10-C11-C14-C15 168°, 0.27
- 5: C1-S2-C5-C6 -168°; C9-C10-C11-C12 64°; C10-C11-C12-O13 13°; C10-C11-C14-C15 172°, 0.76

## CS(=O)(=O)[C@@H]1CCNC[C@@H]([C@@H](C=O)[C@H]2Cc3cnnnc3C2)CS1

- 1: C1-S2-C5-C6 -170°; C9-C10-C11-C12 -73°; C10-C11-C12-O13 119°; C10-C11-C14-C15 54°, 0.00
- 2: C1-S2-C5-C6 75°; C9-C10-C11-C12 -61°; C10-C11-C12-O13 135°; C10-C11-C14-C15 167°, 2.53
- 3: C1-S2-C5-C6 -174°; C9-C10-C11-C12 -81°; C10-C11-C12-O13 -124°; C10-C11-C14-C15 66°, 3.53
- 4: C1-S2-C5-C6 -178°; C9-C10-C11-C12 82°; C10-C11-C12-O13 132°; C10-C11-C14-C15 -64°, 3.95
- 5: C1-S2-C5-C6 -176°; C9-C10-C11-C12 -169°; C10-C11-C12-O13 19°; C10-C11-C14-C15 177°, 4.10

## C/N=C(/Cc1ccccc1)C1CC1

- 1: N2-C3-C4-C5 -105°; C3-C4-C5-C6 54°; N2-C3-C11-C12 -178°, 0.00
- 2: N2-C3-C4-C5 117°; C3-C4-C5-C6 -68°; N2-C3-C11-C12 65°, 1.01
- 3: N2-C3-C4-C5 118°; C3-C4-C5-C6 111°; N2-C3-C11-C12 70°, 1.11